Heats of reaction, computed (gas phase, 298.15 K, from a machine-learned potential, ±3 kJ/mol)

| reaction | reaction enthalpy (kJ/mol) | ΔG (kJ/mol) | log10 K |
| --- | --- | --- | --- |
| COCC(N)C(=O)NCN(C)C + C ⇌ CC(N)C(=O)NCN(C)C + COC | 27 | 19 | -3.3 |
| COCC(N)C(=O)NCN(C)C + O ⇌ CN(C)CN + COCC(N)C(=O)O | 36 | 28 | -5.0 |
| COCC(N)C(=O)NCN(C)C + ClCl ⇌ COCC(N)(Cl)C(=O)NCN(C)C + Cl | -130 | -126 | 22.1 |
| COCC(N)C(=O)NCN(C)C + ClCl ⇌ COC(Cl)C(N)C(=O)NCN(C)C + Cl | -147 | -144 | 25.2 |
| COCC(N)C(=O)NCP(C)C + C ⇌ COCC(C)N + CP(C)CNC=O | 48 | 35 | -6.1 |
| COCC(N)C(=O)NCP(C)C + ClCl ⇌ COCC(N)(Cl)C(=O)NCP(C)C + Cl | -121 | -119 | 20.9 |
| COCC(N)C(=O)NCP(C)C + C ⇌ CC(N)C(=O)NCP(C)C + COC | 30 | 20 | -3.6 |
| COCC(N)C(=O)NCP(C)C + ClCl ⇌ COCC(N)C(=O)NC(Cl)P(C)C + Cl | -120 | -120 | 21.0 |
| COCC(N)C(=O)NCc1ccc(Cl)cc1 + ClCl ⇌ NC(COCCl)C(=O)NCc1ccc(Cl)cc1 + Cl | -137 | -134 | 23.5 |
| COCC(N)C(=O)NCc1ccc(Cl)cc1 + O ⇌ COCC(N)C(=O)O + NCc1ccc(Cl)cc1 | 37 | 24 | -4.3 |
| COCC(N)C(=O)NCc1ccc(Cl)cc1 + ClCl ⇌ COCC(N)C(=O)NCc1ccc(Cl)c(Cl)c1 + Cl | -111 | -110 | 19.3 |
| COCC(N)C(=O)NCc1ccc(Cl)cc1 + C ⇌ COCC(C)N + O=CNCc1ccc(Cl)cc1 | 44 | 28 | -4.9 |